Calculated conformers (isolated molecules, atoms numbered as in the SMILES, hydrogens last, machine-learned potential, ±0.004 eV):

**C#CC[C@@H](C)OC(=O)COC(C)=O**

conformer  shape                                                                                       energy above the lowest (eV)
1          C2-C3-C4-C5 63°; C3-C4-O6-C7 81°; C4-O6-C7-O8 -2°; O6-C7-C9-O10 -175°; C7-C9-O10-C11 73°    0.000
2          C2-C3-C4-C5 64°; C3-C4-O6-C7 157°; C4-O6-C7-O8 -2°; O6-C7-C9-O10 -174°; C7-C9-O10-C11 71°   0.001
3          C2-C3-C4-C5 -58°; C3-C4-O6-C7 144°; C4-O6-C7-O8 6°; O6-C7-C9-O10 8°; C7-C9-O10-C11 69°      0.017
4          C2-C3-C4-C5 -56°; C3-C4-O6-C7 156°; C4-O6-C7-O8 -2°; O6-C7-C9-O10 -174°; C7-C9-O10-C11 72°  0.025
5          C2-C3-C4-C5 176°; C3-C4-O6-C7 155°; C4-O6-C7-O8 -4°; O6-C7-C9-O10 -16°; C7-C9-O10-C11 -67°  0.035

**C#CC[C@@H](C)OC(=O)COc1ccccc1**

conformer  shape                                                                                      energy above the lowest (eV)
1          C2-C3-C4-C5 -59°; C3-C4-O6-C7 78°; C4-O6-C7-O8 3°; O6-C7-C9-O10 29°; C7-C9-O10-C11 68°     0.000
2          C2-C3-C4-C5 -60°; C3-C4-O6-C7 75°; C4-O6-C7-O8 4°; O6-C7-C9-O10 154°; C7-C9-O10-C11 -67°   0.002
3          C2-C3-C4-C5 66°; C3-C4-O6-C7 150°; C4-O6-C7-O8 6°; O6-C7-C9-O10 21°; C7-C9-O10-C11 65°     0.008
4          C2-C3-C4-C5 -59°; C3-C4-O6-C7 79°; C4-O6-C7-O8 -3°; O6-C7-C9-O10 -23°; C7-C9-O10-C11 -67°  0.024

**C#CC[C@@H](C)OC(=O)C[S@@](C)=O**

conformer  shape                                                                                       energy above the lowest (eV)
1          C2-C3-C4-C5 66°; C3-C4-O6-C7 160°; C4-O6-C7-O8 -6°; O6-C7-C9-S10 -97°; C7-C9-S10-C11 -70°   0.000
2          C2-C3-C4-C5 176°; C3-C4-O6-C7 154°; C4-O6-C7-O8 -5°; O6-C7-C9-S10 -99°; C7-C9-S10-C11 -73°  0.001
3          C2-C3-C4-C5 64°; C3-C4-O6-C7 85°; C4-O6-C7-O8 -5°; O6-C7-C9-S10 -95°; C7-C9-S10-C11 -70°    0.003
4          C2-C3-C4-C5 -61°; C3-C4-O6-C7 74°; C4-O6-C7-O8 1°; O6-C7-C9-S10 63°; C7-C9-S10-C11 57°      0.006
5          C2-C3-C4-C5 65°; C3-C4-O6-C7 82°; C4-O6-C7-O8 1°; O6-C7-C9-S10 103°; C7-C9-S10-C11 79°      0.017

**C#CC[C@@H](C)OC(=O)C[S@](C)=O**

conformer  shape                                                                                      energy above the lowest (eV)
1          C2-C3-C4-C5 65°; C3-C4-O6-C7 79°; C4-O6-C7-O8 6°; O6-C7-C9-S10 97°; C7-C9-S10-C11 73°      0.000
2          C2-C3-C4-C5 64°; C3-C4-O6-C7 149°; C4-O6-C7-O8 6°; O6-C7-C9-S10 95°; C7-C9-S10-C11 70°     0.027
3          C2-C3-C4-C5 -55°; C3-C4-O6-C7 151°; C4-O6-C7-O8 6°; O6-C7-C9-S10 96°; C7-C9-S10-C11 72°    0.049
4          C2-C3-C4-C5 65°; C3-C4-O6-C7 157°; C4-O6-C7-O8 -2°; O6-C7-C9-S10 -98°; C7-C9-S10-C11 -77°  0.051
5          C2-C3-C4-C5 -59°; C3-C4-O6-C7 77°; C4-O6-C7-O8 0°; O6-C7-C9-S10 -100°; C7-C9-S10-C11 -78°  0.055

**C#CC[C@@H](C)OC(=O)CSC**

conformer  shape                                                                                      energy above the lowest (eV)
1          C2-C3-C4-C5 -56°; C3-C4-O6-C7 78°; C4-O6-C7-O8 2°; O6-C7-C9-S10 82°; C7-C9-S10-C11 -81°    0.000
2          C2-C3-C4-C5 -58°; C3-C4-O6-C7 79°; C4-O6-C7-O8 -2°; O6-C7-C9-S10 -91°; C7-C9-S10-C11 -71°  0.005
3          C2-C3-C4-C5 64°; C3-C4-O6-C7 80°; C4-O6-C7-O8 4°; O6-C7-C9-S10 80°; C7-C9-S10-C11 -82°     0.024
4          C2-C3-C4-C5 -56°; C3-C4-O6-C7 153°; C4-O6-C7-O8 3°; O6-C7-C9-S10 91°; C7-C9-S10-C11 71°    0.027
5          C2-C3-C4-C5 -59°; C3-C4-O6-C7 78°; C4-O6-C7-O8 -1°; O6-C7-C9-S10 -77°; C7-C9-S10-C11 82°   0.034

**C#CC[C@@H](C)OC(=O)Cc1ccc(N)cc1**

conformer  shape                                                                                      energy above the lowest (eV)
1          C2-C3-C4-C5 63°; C3-C4-O6-C7 79°; C4-O6-C7-O8 4°; O6-C7-C9-C10 81°; C7-C9-C10-C11 77°      0.000
2          C2-C3-C4-C5 179°; C3-C4-O6-C7 143°; C4-O6-C7-O8 9°; O6-C7-C9-C10 72°; C7-C9-C10-C11 72°    0.001
3          C2-C3-C4-C5 63°; C3-C4-O6-C7 78°; C4-O6-C7-O8 5°; O6-C7-C9-C10 78°; C7-C9-C10-C11 77°      0.002
4          C2-C3-C4-C5 -59°; C3-C4-O6-C7 76°; C4-O6-C7-O8 4°; O6-C7-C9-C10 79°; C7-C9-C10-C11 -88°    0.012
5          C2-C3-C4-C5 64°; C3-C4-O6-C7 157°; C4-O6-C7-O8 -5°; O6-C7-C9-C10 -86°; C7-C9-C10-C11 -82°  0.014